**Calculated conformers (gas phase, atoms numbered as in the SMILES, hydrogens last, machine-learned potential, ±0.1 kcal/mol)**

O/N=C/[C@H]1CCC[C@@H]([C@H](O)[C@@H]2CCCCC[C@]2(F)B(O)O)C1

{"conformer": "1", "shape": "H23-O1-N2-C3 -180°; N2-C3-C4-C5 -120°; C7-C8-C9-O10 64°; C8-C9-O10-H34 61°; C8-C9-C11-C12 -52°; C3 on C4 equatorial; C9 on C8 equatorial; hydrogen bond O20-H···O10 1.75 Å", "relative_energy_kcal_per_mol": 0.00}
{"conformer": "2", "shape": "H23-O1-N2-C3 -180°; N2-C3-C4-C5 -122°; C7-C8-C9-O10 61°; C8-C9-O10-H34 80°; C8-C9-C11-C12 -59°; C3 on C4 equatorial; C9 on C8 equatorial", "relative_energy_kcal_per_mol": 4.58}
{"conformer": "3", "shape": "H23-O1-N2-C3 0°; N2-C3-C4-C5 121°; C7-C8-C9-O10 65°; C8-C9-O10-H34 84°; C8-C9-C11-C12 -53°; C3 on C4 equatorial; C9 on C8 equatorial", "relative_energy_kcal_per_mol": 12.74}
{"conformer": "4", "shape": "H23-O1-N2-C3 180°; N2-C3-C4-C5 -122°; C7-C8-C9-O10 41°; C8-C9-O10-H34 -59°; C8-C9-C11-C12 -160°; C3 on C4 equatorial; C9 on C8 equatorial", "relative_energy_kcal_per_mol": 14.45}

O/N=C/[C@H]1CCC[C@H](/C=N/O)[C@H](OCc2ccccc2)O1

{"conformer": "1", "shape": "H22-O1-N2-C3 -180°; N2-C3-C4-C5 116°; C7-C8-C9-N10 6°; C9-N10-O11-H33 180°; C8-C12-O13-C14 168°", "relative_energy_kcal_per_mol": 0.00}
{"conformer": "2", "shape": "H22-O1-N2-C3 -179°; N2-C3-C4-C5 123°; C7-C8-C9-N10 126°; C9-N10-O11-H33 179°; C8-C12-O13-C14 169°", "relative_energy_kcal_per_mol": 0.23}
{"conformer": "3", "shape": "H22-O1-N2-C3 -179°; N2-C3-C4-C5 113°; C7-C8-C9-N10 114°; C9-N10-O11-H33 -180°; C8-C12-O13-C14 165°", "relative_energy_kcal_per_mol": 0.51}
{"conformer": "4", "shape": "H22-O1-N2-C3 -179°; N2-C3-C4-C5 115°; C7-C8-C9-N10 -2°; C9-N10-O11-H33 -179°; C8-C12-O13-C14 155°", "relative_energy_kcal_per_mol": 0.69}
{"conformer": "5", "shape": "H22-O1-N2-C3 -179°; N2-C3-C4-C5 -12°; C7-C8-C9-N10 107°; C9-N10-O11-H33 -178°; C8-C12-O13-C14 173°", "relative_energy_kcal_per_mol": 0.85}

O/N=C/[C@H]1CCC[C@H](/C=N/O)[C@@H](OCc2ccccc2)O1

{"conformer": "1", "shape": "H22-O1-N2-C3 179°; N2-C3-C4-C5 114°; C7-C8-C9-N10 -9°; C9-N10-O11-H33 -180°; C8-C12-O13-C14 -173°", "relative_energy_kcal_per_mol": 0.00}
{"conformer": "2", "shape": "H22-O1-N2-C3 180°; N2-C3-C4-C5 116°; C7-C8-C9-N10 115°; C9-N10-O11-H33 -179°; C8-C12-O13-C14 -174°", "relative_energy_kcal_per_mol": 0.06}
{"conformer": "3", "shape": "H22-O1-N2-C3 180°; N2-C3-C4-C5 115°; C7-C8-C9-N10 106°; C9-N10-O11-H33 -178°; C8-C12-O13-C14 -172°", "relative_energy_kcal_per_mol": 0.57}
{"conformer": "4", "shape": "H22-O1-N2-C3 179°; N2-C3-C4-C5 105°; C7-C8-C9-N10 -4°; C9-N10-O11-H33 -179°; C8-C12-O13-C14 -173°", "relative_energy_kcal_per_mol": 1.61}
{"conformer": "5", "shape": "H22-O1-N2-C3 179°; N2-C3-C4-C5 17°; C7-C8-C9-N10 -10°; C9-N10-O11-H33 -179°; C8-C12-O13-C14 -151°", "relative_energy_kcal_per_mol": 2.00}

O/N=C/[C@H]1CCC[C@@H](/C=N/O)O[C@H]1OCc1ccccc1

{"conformer": "1", "shape": "H22-O1-N2-C3 179°; N2-C3-C4-C5 1°; C7-C8-C9-N10 -117°; C9-N10-O11-H33 180°; O12-C13-O14-C15 -62°", "relative_energy_kcal_per_mol": 0.00}
{"conformer": "2", "shape": "H22-O1-N2-C3 179°; N2-C3-C4-C5 128°; C7-C8-C9-N10 -12°; C9-N10-O11-H33 -179°; O12-C13-O14-C15 -66°", "relative_energy_kcal_per_mol": 1.32}
{"conformer": "3", "shape": "H22-O1-N2-C3 -179°; N2-C3-C4-C5 109°; C7-C8-C9-N10 -113°; C9-N10-O11-H33 179°; O12-C13-O14-C15 -67°", "relative_energy_kcal_per_mol": 1.55}
{"conformer": "4", "shape": "H22-O1-N2-C3 -179°; N2-C3-C4-C5 108°; C7-C8-C9-N10 -11°; C9-N10-O11-H33 -179°; O12-C13-O14-C15 -66°", "relative_energy_kcal_per_mol": 2.19}
{"conformer": "5", "shape": "H22-O1-N2-C3 180°; N2-C3-C4-C5 6°; C7-C8-C9-N10 -115°; C9-N10-O11-H33 180°; O12-C13-O14-C15 -66°", "relative_energy_kcal_per_mol": 3.11}

O/N=C\[C@H]1CCC[C@H](/C=N/O)O[C@@H]1OCc1ccccc1

{"conformer": "1", "shape": "H22-O1-N2-C3 -177°; N2-C3-C4-C5 -68°; C7-C8-C9-N10 16°; C9-N10-O11-H33 180°; O12-C13-O14-C15 68°", "relative_energy_kcal_per_mol": 0.00}
{"conformer": "2", "shape": "H22-O1-N2-C3 -178°; N2-C3-C4-C5 -68°; C7-C8-C9-N10 17°; C9-N10-O11-H33 179°; O12-C13-O14-C15 65°", "relative_energy_kcal_per_mol": 0.01}
{"conformer": "3", "shape": "H22-O1-N2-C3 178°; N2-C3-C4-C5 76°; C7-C8-C9-N10 116°; C9-N10-O11-H33 -179°; O12-C13-O14-C15 67°", "relative_energy_kcal_per_mol": 0.40}
{"conformer": "4", "shape": "H22-O1-N2-C3 177°; N2-C3-C4-C5 82°; C7-C8-C9-N10 17°; C9-N10-O11-H33 179°; O12-C13-O14-C15 65°", "relative_energy_kcal_per_mol": 1.31}
{"conformer": "5", "shape": "H22-O1-N2-C3 -180°; N2-C3-C4-C5 -72°; C7-C8-C9-N10 115°; C9-N10-O11-H33 -179°; O12-C13-O14-C15 68°", "relative_energy_kcal_per_mol": 1.36}

O/N=C/[C@H]1CCC[C@H](CCc2ccnc3c(B(O)O)ccnc23)C1

{"conformer": "1", "shape": "H25-O1-N2-C3 -179°; N2-C3-C4-C5 -129°; C7-C8-C9-C10 70°; C8-C9-C10-C11 60°; C9-C10-C11-C12 -102°; C3 on C4 axial; C9 on C8 equatorial; hydrogen bond O18-H···N14 1.86 Å", "relative_energy_kcal_per_mol": 0.00}
{"conformer": "2", "shape": "H25-O1-N2-C3 178°; N2-C3-C4-C5 2°; C7-C8-C9-C10 74°; C8-C9-C10-C11 65°; C9-C10-C11-C12 82°; C3 on C4 axial; C9 on C8 equatorial; hydrogen bond O18-H···N14 1.86 Å", "relative_energy_kcal_per_mol": 0.04}
{"conformer": "3", "shape": "H25-O1-N2-C3 180°; N2-C3-C4-C5 121°; C7-C8-C9-C10 67°; C8-C9-C10-C11 177°; C9-C10-C11-C12 3°; C3 on C4 equatorial; C9 on C8 axial; hydrogen bond O19-H···N14 1.86 Å", "relative_energy_kcal_per_mol": 1.87}
{"conformer": "4", "shape": "H25-O1-N2-C3 -180°; N2-C3-C4-C5 -123°; C7-C8-C9-C10 60°; C8-C9-C10-C11 178°; C9-C10-C11-C12 7°; hydrogen bond O19-H···N14 1.86 Å", "relative_energy_kcal_per_mol": 6.89}